Bond strengths, computed (gas phase, 298.15 K, some bonds left out, ±0.02 eV):

**CC(=O)Oc1cccnc1C(C)C**

{"bond": "C-H", "radicals_formed": "CC(=O)Oc1[c]ccnc1C(C)C + [H]", "bond_dissociation_enthalpy_ev": 4.936}
{"bond": "C-H", "radicals_formed": "CC(=O)Oc1c[c]cnc1C(C)C + [H]", "bond_dissociation_enthalpy_ev": 4.917}
{"bond": "C-H", "radicals_formed": "CC(=O)Oc1cc[c]nc1C(C)C + [H]", "bond_dissociation_enthalpy_ev": 4.661}
{"bond": "C-H", "radicals_formed": "[CH2]C(C)c1ncccc1OC(C)=O + [H]", "bond_dissociation_enthalpy_ev": 4.437}
{"bond": "C-O", "radicals_formed": "CC([O])=O + CC(C)c1[c]cccn1", "bond_dissociation_enthalpy_ev": 4.324}
{"bond": "C-C", "radicals_formed": "CC(=O)Oc1[c]nccc1 + C[CH]C", "bond_dissociation_enthalpy_ev": 4.304}
{"bond": "C-H", "radicals_formed": "[CH2]C(=O)Oc1cccnc1C(C)C + [H]", "bond_dissociation_enthalpy_ev": 4.298}
{"bond": "C-C", "radicals_formed": "[CH3] + CC(C)c1ncccc1O[C]=O", "bond_dissociation_enthalpy_ev": 4.113}
{"bond": "C-H", "radicals_formed": "C[C](C)c1ncccc1OC(C)=O + [H]", "bond_dissociation_enthalpy_ev": 3.866}
{"bond": "C-O", "radicals_formed": "C[C]=O + CC(C)c1ncccc1[O]", "bond_dissociation_enthalpy_ev": 3.284}

**CC(=O)Oc1cccnc1C(F)(F)F**

{"bond": "C-F", "radicals_formed": "CC(=O)Oc1cccnc1[C](F)F + [F]", "bond_dissociation_enthalpy_ev": 5.152}
{"bond": "C-H", "radicals_formed": "CC(=O)Oc1[c]ccnc1C(F)(F)F + [H]", "bond_dissociation_enthalpy_ev": 4.940}
{"bond": "C-H", "radicals_formed": "CC(=O)Oc1c[c]cnc1C(F)(F)F + [H]", "bond_dissociation_enthalpy_ev": 4.930}
{"bond": "C-H", "radicals_formed": "CC(=O)Oc1cc[c]nc1C(F)(F)F + [H]", "bond_dissociation_enthalpy_ev": 4.726}
{"bond": "C-C", "radicals_formed": "CC(=O)Oc1[c]nccc1 + F[C](F)F", "bond_dissociation_enthalpy_ev": 4.475}
{"bond": "C-O", "radicals_formed": "CC([O])=O + FC(F)(F)c1[c]cccn1", "bond_dissociation_enthalpy_ev": 4.292}
{"bond": "C-H", "radicals_formed": "[CH2]C(=O)Oc1cccnc1C(F)(F)F + [H]", "bond_dissociation_enthalpy_ev": 4.283}
{"bond": "C-C", "radicals_formed": "[CH3] + O=[C]Oc1cccnc1C(F)(F)F", "bond_dissociation_enthalpy_ev": 4.163}
{"bond": "C-O", "radicals_formed": "C[C]=O + [O]c1cccnc1C(F)(F)F", "bond_dissociation_enthalpy_ev": 3.437}

**CC(=O)Oc1cccnc1CN**

{"bond": "C-H", "radicals_formed": "CC(=O)Oc1[c]ccnc1CN + [H]", "bond_dissociation_enthalpy_ev": 4.938}
{"bond": "C-H", "radicals_formed": "CC(=O)Oc1c[c]cnc1CN + [H]", "bond_dissociation_enthalpy_ev": 4.921}
{"bond": "C-H", "radicals_formed": "CC(=O)Oc1cc[c]nc1CN + [H]", "bond_dissociation_enthalpy_ev": 4.677}
{"bond": "C-O", "radicals_formed": "CC([O])=O + NCc1[c]cccn1", "bond_dissociation_enthalpy_ev": 4.369}
{"bond": "N-H", "radicals_formed": "CC(=O)Oc1cccnc1C[NH] + [H]", "bond_dissociation_enthalpy_ev": 4.363}
{"bond": "C-H", "radicals_formed": "[CH2]C(=O)Oc1cccnc1CN + [H]", "bond_dissociation_enthalpy_ev": 4.275}
{"bond": "C-C", "radicals_formed": "[CH3] + NCc1ncccc1O[C]=O", "bond_dissociation_enthalpy_ev": 4.130}
{"bond": "C-C", "radicals_formed": "CC(=O)Oc1[c]nccc1 + [CH2]N", "bond_dissociation_enthalpy_ev": 4.092}
{"bond": "C-H", "radicals_formed": "CC(=O)Oc1cccnc1[CH]N + [H]", "bond_dissociation_enthalpy_ev": 3.370}
{"bond": "C-O", "radicals_formed": "C[C]=O + NCc1ncccc1[O]", "bond_dissociation_enthalpy_ev": 3.310}
{"bond": "C-N", "radicals_formed": "[CH2]c1ncccc1OC(C)=O + [NH2]", "bond_dissociation_enthalpy_ev": 3.297}